**Enthalpies of isomers (calculated, isolated molecules, 298.15 K)**

**C13H13NS (±0.7 kcal/mol)**

{"isomer": "S[C@H]1CCc2ccc3ncccc3c2C1", "relative_enthalpy_kcal_per_mol": 0.0}
{"isomer": "CSc1cccc(-c2ccc(N)cc2)c1", "relative_enthalpy_kcal_per_mol": 6.3}
{"isomer": "SCNc1cccc(-c2ccccc2)c1", "relative_enthalpy_kcal_per_mol": 11.3}
{"isomer": "CSc1ccc(Cc2ccccc2)cn1", "relative_enthalpy_kcal_per_mol": 12.3}
{"isomer": "Sc1cccc(NCc2ccccc2)c1", "relative_enthalpy_kcal_per_mol": 14.4}
{"isomer": "C=C(C)c1ccc(-c2ccc(N)cc2)s1", "relative_enthalpy_kcal_per_mol": 18.0}
{"isomer": "c1ccc(SC2Cc3c[nH]cc3C2)cc1", "relative_enthalpy_kcal_per_mol": 23.4}
{"isomer": "c1cnc2ccc(SC3CCC3)cc2c1", "relative_enthalpy_kcal_per_mol": 27.8}
{"isomer": "c1ccc(Cc2nc(C3CC3)cs2)cc1", "relative_enthalpy_kcal_per_mol": 28.6}
{"isomer": "c1ccc(C[C@H]2N[C@H]2c2cccs2)cc1", "relative_enthalpy_kcal_per_mol": 38.9}
{"isomer": "c1ccc(C[C@H]2CN2c2cccs2)cc1", "relative_enthalpy_kcal_per_mol": 45.2}
{"isomer": "CS/C=C(/c1ccc(C#N)cc1)C1CC1", "relative_enthalpy_kcal_per_mol": 46.9}

**C11H12N2O2 (±0.2 kcal/mol)**

{"isomer": "COC(=O)C1(/N=C/c2ccccn2)CC1", "relative_enthalpy_kcal_per_mol": 0.0}
{"isomer": "COC(=O)C1(/N=C\\c2ccccn2)CC1", "relative_enthalpy_kcal_per_mol": 4.2}

**C15H20BrN5O2 (±0.3 kcal/mol)**

{"isomer": "C#C[C@]1(/C=C/c2cc[nH]n2)C[C@@](OCBr)(N(NC)C(N)=O)[C@@H]1C", "relative_enthalpy_kcal_per_mol": 0.0}
{"isomer": "C#C[C@]1(/C=C/c2cc[nH]n2)C[C@](OCBr)(N(NC)C(N)=O)[C@@H]1C", "relative_enthalpy_kcal_per_mol": 0.9}
{"isomer": "C#C[C@]1(/C=C/c2cc[nH]n2)C[C@](OCBr)(N(NC)C(N)=O)[C@H]1C", "relative_enthalpy_kcal_per_mol": 1.3}
{"isomer": "C#C[C@]1(/C=C/c2cc[nH]n2)C[C@@](OCBr)(N(NC)C(N)=O)[C@H]1C", "relative_enthalpy_kcal_per_mol": 2.7}

**C7H12BO3P (±0.2 kcal/mol)**

{"isomer": "C=C/C=C(/C(=O)B(O)O)P(C)C", "relative_enthalpy_kcal_per_mol": 0.0}
{"isomer": "C=C/C=C(\\C(=O)B(O)O)P(C)C", "relative_enthalpy_kcal_per_mol": 2.6}

**C8H13BN2O2S2 (±0.2 kcal/mol)**

{"isomer": "CC[C@H]1c2nscc2N[C@@H]1SCB(O)O", "relative_enthalpy_kcal_per_mol": 0.0}
{"isomer": "CC[C@H]1c2nscc2N[C@H]1SCB(O)O", "relative_enthalpy_kcal_per_mol": 1.7}

**C19H28N2O3 (±1 kcal/mol)**

{"isomer": "Cc1ccc(CCO)c(NC(=O)[C@H]2CCC[C@H]3C[C@@H](N)CO[C@@H]32)c1", "relative_enthalpy_kcal_per_mol": 0.0}
{"isomer": "C=C[C@H](C)[C@@H](C)c1cc(C(=O)OCC(C)C)ncc1NCC(C)=O", "relative_enthalpy_kcal_per_mol": 23.6}
{"isomer": "O=C(C1CCCC1)[C@]1(Cc2ncco2)C[C@H]2NCCCC[C@@H]2[C@H]1O", "relative_enthalpy_kcal_per_mol": 28.2}
{"isomer": "O=C(COCC[C@H]1C[C@H]2CCCC[C@@H]2C[C@@H]1CO)c1cccnn1", "relative_enthalpy_kcal_per_mol": 48.7}
{"isomer": "C#C[C@H]1CN[C@H](/C=N/[C@H]2CC[C@@H]3CCCC[C@@H]3OC2)[C@@H]1C(=O)OC", "relative_enthalpy_kcal_per_mol": 73.2}

**C4H6O5 (±0.4 kcal/mol)**

{"isomer": "O=C(O)C[C@H]1OCOO1", "relative_enthalpy_kcal_per_mol": 0.0}
{"isomer": "CC(=O)O[C@H]1OCOO1", "relative_enthalpy_kcal_per_mol": 2.9}
{"isomer": "COC(=O)[C@H]1OCOO1", "relative_enthalpy_kcal_per_mol": 17.5}

**C12H19N7O2S (±0.3 kcal/mol)**

{"isomer": "CC[C@H](C)c1nn[nH]c1[C@H](C)CS(=O)(=O)Nc1ncncn1", "relative_enthalpy_kcal_per_mol": 0.0}
{"isomer": "CC[C@H](C)c1nn[nH]c1[C@@H](C)CS(=O)(=O)Nc1ncncn1", "relative_enthalpy_kcal_per_mol": 2.0}